**Tautomeric equilibria (calculated, gas phase, 298.15 K, from a machine-learned potential, ±0.4 kcal/mol)**

tautomer A: tautomer B, ΔH (A to B) (kcal/mol), ΔG (A to B) (kcal/mol)
- C#Cc1ccnc(O)c1: C#Cc1cc[nH]c(=O)c1, 0.9, 0.8
- CCc1ccnc(O)c1: CCc1cc[nH]c(=O)c1, 0.5, 0.3
- COc1ccnc(O)c1: COc1cc[nH]c(=O)c1, -0.6, -0.7
- CSc1ccnc(O)c1: CSc1cc[nH]c(=O)c1, 4.1, 3.5